## Computed conformers (gas phase, atoms numbered as in the SMILES, hydrogens last, ±0.1 kcal/mol)

### CN(C(=O)NC1CCCC1)c1ncnc(N(C)c2cccnc2)n1

conformer: shape | relative energy (kcal/mol)
1: C1-N2-C3-O4 -4°; N2-C3-N5-C6 -180°; C3-N5-C6-C7 -91°; C1-N2-C11-N12 -4°; N14-C15-N16-C17 -6°; hydrogen bond N5-H···N24 1.85 Å | 0.00
2: C1-N2-C3-O4 5°; N2-C3-N5-C6 -177°; C3-N5-C6-C7 -57°; C1-N2-C11-N12 0°; N14-C15-N16-C17 7°; hydrogen bond N5-H···N24 1.83 Å | 1.32
3: C1-N2-C3-O4 3°; N2-C3-N5-C6 -178°; C3-N5-C6-C7 -163°; C1-N2-C11-N12 -180°; N14-C15-N16-C17 -176°; hydrogen bond N5-H···N12 1.83 Å | 2.10
4: C1-N2-C3-O4 1°; N2-C3-N5-C6 -179°; C3-N5-C6-C7 -163°; C1-N2-C11-N12 -178°; N14-C15-N16-C17 -175°; hydrogen bond N5-H···N12 1.84 Å | 2.45
5: C1-N2-C3-O4 2°; N2-C3-N5-C6 -179°; C3-N5-C6-C7 -164°; C1-N2-C11-N12 1°; N14-C15-N16-C17 177°; hydrogen bond N5-H···N24 1.84 Å | 2.61

### CN[C@H]1C[C@H](C(F)(F)F)C[C@@]1(Br)[C@H](O)c1cnco1

1: C1-N2-C3-C4 163°; C4-C5-C6-F7 -59°; C10-C11-C13-O14 76°; C11-C13-O14-H31 67°; C11-C13-C15-C16 -100°; hydrogen bond O14-H···N2 1.99 Å | 0.00
2: C1-N2-C3-C4 61°; C4-C5-C6-F7 -61°; C10-C11-C13-O14 -55°; C11-C13-O14-H31 -55°; C11-C13-C15-C16 124° | 0.44
3: C1-N2-C3-C4 83°; C4-C5-C6-F7 60°; C10-C11-C13-O14 56°; C11-C13-O14-H31 55°; C11-C13-C15-C16 -124°; hydrogen bond O14-H···N2 1.87 Å | 0.69
4: C1-N2-C3-C4 139°; C4-C5-C6-F7 -61°; C10-C11-C13-O14 53°; C11-C13-O14-H31 40°; C11-C13-C15-C16 -124°; hydrogen bond O14-H···N2 1.86 Å | 0.72
5: C1-N2-C3-C4 149°; C4-C5-C6-F7 178°; C10-C11-C13-O14 -47°; C11-C13-O14-H31 -63°; C11-C13-C15-C16 137° | 1.93

### CN[C@H]1C[C@H](C(F)(F)F)C[C@@]1(Br)[C@@H](O)c1cnco1

1: C1-N2-C3-C4 60°; C4-C5-C6-F7 64°; C10-C11-C13-O14 174°; C11-C13-O14-H31 -48°; C11-C13-C15-C16 -103°; hydrogen bond O14-H···N2 1.89 Å | 0.00
2: C1-N2-C3-C4 149°; C4-C5-C6-F7 -56°; C10-C11-C13-O14 180°; C11-C13-O14-H31 -50°; C11-C13-C15-C16 -98°; hydrogen bond O14-H···N2 1.89 Å | 0.73
3: C1-N2-C3-C4 61°; C4-C5-C6-F7 179°; C10-C11-C13-O14 169°; C11-C13-O14-H31 59°; C11-C13-C15-C16 -131° | 0.73
4: C1-N2-C3-C4 144°; C4-C5-C6-F7 179°; C10-C11-C13-O14 178°; C11-C13-O14-H31 56°; C11-C13-C15-C16 -125° | 1.53

### N#Cc1ccc([C@@H]2C=C[C@H](C=O)C=C2)cc1

1: C5-C6-C7-C8 52°; C9-C10-C11-O12 -12° | 0.00
2: C5-C6-C7-C8 62°; C9-C10-C11-O12 119° | 0.09